Distorted molecules: computed positions (Å) and forces (eV/Å, ±0.009); atoms in the order of the SMILES, hydrogens last

# C=C/C=C/S[C@H](C=C)[Si](C)(C)C

Energy above the relaxed shape: 2.303 eV

Positions:
C1 -4.449 -2.443 -2.787
C2 -3.544 -2.326 -1.924
C3 -2.653 -1.057 -1.830
C4 -1.807 -0.865 -0.683
S5 -0.928 0.610 -0.641
C6 0.513 -0.062 0.388
C7 0.064 -0.398 1.699
C8 0.318 -1.637 2.238
Si9 1.892 1.351 0.529
C10 2.358 1.735 -1.264
C11 1.022 2.839 1.328
C12 3.198 0.704 1.447
H13 -5.057 -3.440 -2.762
H14 -4.490 -1.841 -3.669
H15 -3.378 -2.965 -0.979
H16 -2.800 -0.428 -2.589
H17 -1.787 -1.556 0.086
H18 1.013 -0.947 -0.173
H19 -0.537 0.289 2.344
H20 0.814 -2.394 1.595
H21 0.009 -1.998 3.265
H22 3.113 2.610 -1.343
H23 2.715 0.909 -1.817
H24 1.495 2.200 -1.914
H25 0.192 3.241 0.713
H26 0.692 2.573 2.322
H27 1.711 3.627 1.365
H28 3.963 1.396 1.551
H29 3.602 -0.236 0.982
H30 2.902 0.468 2.473

Forces:
C1 -4.329 -4.042 -3.341
C2 5.516 2.652 6.253
C3 0.956 -4.753 5.693
C4 -3.012 1.051 -5.723
S5 1.443 -0.343 1.118
C6 1.354 1.234 -2.485
C7 -0.868 -2.515 3.185
C8 -0.347 0.070 -0.021
Si9 -4.178 0.980 -2.775
C10 -0.864 3.605 -0.611
C11 -0.537 -1.122 -1.139
C12 1.402 -3.083 1.559
H13 0.807 2.151 -0.307
H14 -0.347 0.423 -0.211
H15 -0.598 0.565 -1.838
H16 0.044 2.795 -2.700
H17 0.198 -1.233 1.456
H18 -0.995 1.282 0.897
H19 0.702 -0.224 -0.917
H20 -0.279 0.544 0.578
H21 0.377 0.824 -1.352
H22 -0.733 -1.534 0.310
H23 0.580 -0.970 -0.520
H24 1.180 -1.123 1.478
H25 0.236 -0.594 0.398
H26 -0.217 0.134 0.269
H27 1.151 1.239 0.417
H28 1.760 1.295 0.014
H29 -0.282 0.876 0.456
H30 -0.120 -0.184 -0.142

# C#CCCC(=N)C#CC

Energy above the relaxed shape: 7.585 eV

Positions:
C1 -1.857 3.228 1.979
C2 -1.045 2.083 1.546
C3 -0.207 1.009 1.261
C4 -0.996 -0.135 1.110
C5 -0.042 -1.316 0.457
N6 0.260 -2.244 1.474
C7 0.353 -1.178 -0.626
C8 0.969 -1.047 -1.858
C9 1.561 -0.891 -3.197
H10 -2.516 3.947 2.204
H11 0.647 1.051 1.988
H12 0.345 1.273 0.203
H13 -1.656 0.001 0.477
H14 -1.364 -0.670 2.100
H15 0.878 -2.875 1.046
H16 1.178 0.091 -3.462
H17 2.573 -0.982 -3.192
H18 1.057 -1.700 -3.826

Forces:
C1 9.067 -11.884 -4.215
C2 -8.506 12.339 4.291
C3 5.085 3.205 -1.673
C4 5.264 -8.027 5.960
C5 -6.816 -2.402 20.879
N6 -1.649 3.163 -2.348
C7 10.584 2.276 -24.864
C8 -3.585 -1.212 8.126
C9 -4.704 -0.621 0.366
H10 -2.087 2.169 0.598
H11 -0.742 -0.751 -0.432
H12 -1.186 -0.639 2.165
H13 -6.780 1.353 -5.624
H14 0.565 1.485 -2.039
H15 1.326 -1.494 -0.702
H16 0.511 0.034 -0.867
H17 2.785 -0.160 -0.078
H18 0.867 1.165 0.457

# CC(=O)c1ccc(O)cc1

Energy above the relaxed shape: 2.988 eV

Positions:
C1 1.308 2.696 0.622
C2 0.171 2.087 -0.259
O3 -0.375 2.631 -1.140
C4 -0.058 0.527 -0.195
C5 -0.993 -0.015 -1.114
C6 -1.276 -1.447 -1.037
C7 -0.692 -2.141 -0.065
O8 -0.830 -3.496 0.065
C9 0.294 -1.709 0.859
C10 0.640 -0.203 0.743
H11 2.156 2.203 0.532
H12 0.929 2.357 1.654
H13 1.321 3.653 0.239
H14 -1.428 0.554 -1.736
H15 -1.842 -1.778 -1.731
H16 -1.483 -3.855 -0.482
H17 0.824 -2.139 1.701
H18 1.315 0.372 1.484

Forces:
C1 -6.242 -1.508 1.370
C2 2.693 -4.336 1.029
O3 -1.599 2.744 -1.897
C4 -0.341 1.917 -0.159
C5 3.653 -6.132 5.882
C6 3.310 7.240 2.422
C7 2.975 -3.089 3.063
O8 0.820 -0.008 1.115
C9 0.768 6.346 -0.728
C10 -0.797 -3.251 1.308
H11 3.966 -2.237 -0.950
H12 0.625 1.853 -0.955
H13 0.310 2.449 0.474
H14 -3.086 3.993 -4.563
H15 -3.904 -2.816 -4.279
H16 -1.484 -0.538 -1.285
H17 -0.613 -1.024 -0.542
H18 -1.055 -1.603 -1.305

# CCC(=O)CCC(=O)c1ccc(N)cc1

Energy above the relaxed shape: 2.443 eV

Positions:
C1 -2.941 -3.986 -0.569
C2 -1.406 -3.624 -0.517
C3 -0.954 -2.520 -1.082
O4 -1.691 -1.744 -1.674
C5 0.594 -2.234 -1.222
C6 0.846 -0.710 -1.146
C7 0.398 -0.208 0.180
O8 -0.011 -0.949 1.096
C9 0.704 1.192 0.487
C10 1.201 2.008 -0.471
C11 1.406 3.485 -0.136
C12 1.158 3.969 1.096
N13 1.346 5.228 1.494
C14 0.610 3.032 2.144
C15 0.451 1.690 1.828
H16 -3.350 -3.120 -0.069
H17 -3.165 -4.843 0.000
H18 -3.276 -4.066 -1.619
H19 -0.935 -4.599 -0.930
H20 -0.996 -3.629 0.565
H21 1.031 -2.782 -0.496
H22 0.868 -2.603 -2.219
H23 0.328 -0.172 -1.894
H24 1.884 -0.523 -1.314
H25 1.481 1.766 -1.403
H26 1.749 4.183 -0.866
H27 0.886 5.538 2.253
H28 1.466 5.831 0.729
H29 0.373 3.383 3.089
H30 0.080 1.005 2.519

Forces:
C1 1.640 2.446 -0.540
C2 -1.815 -9.411 4.552
C3 2.985 6.515 -5.022
O4 -0.278 0.332 0.211
C5 -3.011 1.735 -2.196
C6 -0.517 -2.306 0.513
C7 0.817 -0.623 2.602
O8 0.132 0.648 -1.755
C9 -0.500 0.111 1.130
C10 -0.074 5.593 3.618
C11 -0.164 -3.395 -1.213
C12 -1.998 -3.463 3.144
N13 2.128 -0.224 -2.387
C14 1.346 -1.048 -3.801
C15 0.425 2.004 -1.779
H16 -0.998 0.074 -0.220
H17 -0.047 -1.085 0.477
H18 0.071 0.118 0.686
H19 0.097 1.709 0.367
H20 -0.799 -0.067 -1.323
H21 2.013 -1.438 2.278
H22 0.005 -0.034 0.289
H23 -0.751 0.264 -0.977
H24 0.812 0.281 0.216
H25 0.631 -1.200 -3.131
H26 0.313 0.057 -0.712
H27 -1.740 1.313 2.737
H28 0.133 1.328 -0.481
H29 -0.299 0.711 1.654
H30 -0.552 -0.943 1.063

# CC(=O)Cc1ccc([Si](C)(C)C)cc1

Energy above the relaxed shape: 2.651 eV

Positions:
C1 0.290 -2.529 3.508
C2 -0.250 -1.279 4.085
O3 0.153 -0.737 5.101
C4 -1.367 -0.582 3.304
C5 -0.993 -0.235 2.010
C6 -0.030 0.790 1.794
C7 0.423 1.109 0.380
C8 -0.059 0.461 -0.736
Si9 0.478 0.815 -2.414
C10 1.781 2.182 -2.469
C11 -1.023 1.408 -3.443
C12 1.224 -0.608 -3.133
C13 -1.042 -0.609 -0.446
C14 -1.535 -0.862 0.802
H15 1.028 -2.921 4.165
H16 -0.558 -3.177 3.280
H17 0.784 -2.363 2.555
H18 -1.712 0.277 3.921
H19 -2.232 -1.325 3.268
H20 0.354 1.349 2.595
H21 1.158 1.953 0.318
H22 1.352 3.169 -1.843
H23 2.064 2.453 -3.339
H24 2.582 1.978 -1.672
H25 -0.765 1.591 -4.406
H26 -1.510 2.234 -3.067
H27 -1.727 0.622 -3.460
H28 2.083 -0.946 -2.758
H29 0.600 -1.476 -3.280
H30 1.557 -0.397 -4.226
H31 -1.423 -1.107 -1.375
H32 -2.146 -1.686 0.928

Forces:
C1 -0.223 -0.016 -0.506
C2 -0.152 1.803 0.438
O3 0.094 -0.804 -0.395
C4 -2.660 -1.909 3.804
C5 1.901 2.359 -5.697
C6 -0.865 -1.371 -3.938
C7 -0.165 0.597 3.188
C8 -1.464 -1.603 2.632
Si9 -0.569 3.019 -1.031
C10 -2.714 0.280 9.964
C11 1.346 -2.023 2.298
C12 -1.459 -0.655 -4.965
C13 0.845 1.642 -2.154
C14 2.264 1.061 1.358
H15 0.247 -0.706 0.595
H16 0.249 -0.351 0.260
H17 -0.063 0.361 -0.193
H18 0.328 -0.530 -0.390
H19 0.843 0.843 0.105
H20 0.552 0.583 0.920
H21 -0.708 -0.907 -0.111
H22 0.568 -2.200 -2.014
H23 2.353 1.835 -5.849
H24 -0.469 -0.158 -1.757
H25 0.955 0.593 -2.997
H26 -0.847 1.884 1.054
H27 -0.974 -1.043 -0.042
H28 3.380 -1.164 2.145
H29 -0.494 -0.272 0.226
H30 -0.699 0.089 1.482
H31 0.110 0.102 1.280
H32 -1.513 -1.335 0.289

# O=C(O)[C@H](Nc1ccco1)c1ccc(F)cc1

Energy above the relaxed shape: 3.321 eV

Positions:
O1 2.455 -1.929 -1.385
C2 2.235 -0.871 -1.201
O3 2.845 0.233 -1.850
C4 1.198 -0.338 -0.190
N5 0.563 -1.620 0.343
C6 -0.048 -1.436 1.621
C7 -0.454 -0.252 2.326
C8 -0.937 -0.935 3.563
C9 -0.864 -2.196 3.464
O10 -0.273 -2.523 2.250
C11 0.162 0.672 -0.828
C12 0.418 1.899 -0.879
C13 -0.587 2.768 -1.461
C14 -1.624 2.157 -2.056
F15 -2.606 3.060 -2.663
C16 -1.844 0.804 -2.100
C17 -0.966 -0.013 -1.529
H18 3.489 -0.092 -2.420
H19 1.708 0.176 0.506
H20 1.171 -2.457 0.349
H21 -0.396 0.657 2.023
H22 -1.512 -0.338 4.298
H23 -1.131 -3.019 4.061
H24 1.255 2.391 -0.456
H25 -0.411 3.845 -1.518
H26 -2.874 0.421 -2.552
H27 -1.143 -1.083 -1.423

Forces:
O1 2.729 -10.779 -2.182
C2 -2.457 12.193 1.414
O3 -2.270 -0.189 2.286
C4 -2.489 -2.926 -2.796
N5 -0.055 1.611 1.082
C6 0.827 4.591 -2.069
C7 0.369 -10.009 1.526
C8 -1.705 7.650 0.158
C9 0.868 -4.102 -1.076
O10 -0.509 -2.602 1.473
C11 -0.736 -10.729 -0.385
C12 -1.099 7.519 -0.752
C13 1.849 0.114 0.107
C14 -2.299 3.505 -1.348
F15 1.788 -2.159 1.124
C16 -4.478 -0.878 -2.047
C17 2.275 0.478 2.322
H18 1.770 -1.001 -1.594
H19 1.858 1.698 2.887
H20 -0.334 1.042 -0.221
H21 0.232 5.581 -1.513
H22 0.778 -0.830 -0.183
H23 -0.225 -0.608 0.502
H24 0.784 0.013 0.434
H25 -0.352 -0.463 0.053
H26 2.496 0.871 0.841
H27 0.384 0.409 -0.043

# CC#CCCS(C)(=O)=O

Energy above the relaxed shape: 4.040 eV

Positions:
C1 0.066 2.278 2.527
C2 0.104 1.734 1.131
C3 0.016 1.333 0.045
C4 0.120 1.042 -1.489
C5 0.714 -0.543 -1.582
S6 -0.456 -1.852 -1.178
C7 -0.592 -1.856 0.663
O8 -1.684 -1.400 -1.757
O9 0.270 -2.940 -1.696
H10 -0.540 2.956 2.615
H11 -0.183 1.198 3.226
H12 1.149 2.405 2.828
H13 0.675 1.710 -2.097
H14 -0.920 0.963 -1.929
H15 1.699 -0.531 -1.194
H16 0.811 -0.644 -2.779
H17 0.412 -2.169 0.985
H18 -0.839 -0.928 0.894
H19 -1.063 -2.630 0.754

Forces:
C1 7.748 -12.088 -0.315
C2 -0.140 2.363 5.936
C3 0.293 -1.147 -8.042
C4 -1.957 -3.868 2.833
C5 -1.665 3.597 -3.762
S6 1.474 3.747 0.234
C7 7.901 2.891 -4.433
O8 -0.608 -0.615 0.363
O9 0.089 -2.637 -0.027
H10 -6.199 7.245 1.465
H11 0.178 3.438 -1.703
H12 -1.450 0.696 -0.153
H13 0.849 0.611 0.066
H14 1.103 0.197 0.620
H15 0.750 -0.625 0.798
H16 -0.203 -0.338 2.677
H17 -0.053 0.714 -0.021
H18 -1.641 3.653 1.560
H19 -6.468 -7.832 1.903